## Proton affinities, calculated (isolated molecules, 298.15 K, from a machine-learned potential, ±0.6 kcal/mol)

### CC(=O)OCC(=O)c1cccc(C(=O)O)c1

ion formed: atom, proton affinity (kcal/mol)
- CC(=O)OCC(=[OH+])c1cccc(C(=O)O)c1: O, 207.9
- CC(=O)OCC(=O)c1cccc(C(O)=[OH+])c1: O, 202.2

### CC(=O)OCC(=O)c1cccc(C(C)=O)c1

- CC(=O)OCC(=[OH+])c1cccc(C(C)=O)c1: O, 208.8
- CC(=O)OCC(=O)c1cccc(C(C)=[OH+])c1: O, 207.4

### CC(=O)OCC(=O)c1cccc(C(C)C)c1

- CC(=O)OCC(=[OH+])c1cccc(C(C)C)c1: O, 212.7

### CC(=O)OCC(=O)c1cccc(C(F)(F)F)c1

- CC(=O)OCC(=[OH+])c1cccc(C(F)(F)F)c1: O, 204.5

### CC(=O)OCC(=O)c1cccc(C(N)=O)c1

- CC(=O)OCC(=O)c1cccc(C(N)=[OH+])c1: O, 213.9
- CC(=O)OCC(=[OH+])c1cccc(C(N)=O)c1: O, 207.2

### CC(=O)OCC(=O)c1cccc(C)c1

- CC(=O)OCC(=[OH+])c1cccc(C)c1: O, 212.0

### CC(=O)OCC(=O)c1cccc(C2CC2)c1

- CC(=O)OCC(=[OH+])c1cccc(C2CC2)c1: O, 212.7

### CC(=O)OCC(=O)c1cccc(C=O)c1

- CC(=O)OCC(=[OH+])c1cccc(C=O)c1: O, 206.4
- CC(=O)OCC(=O)c1cccc(C=[OH+])c1: O, 198.1

### CC(=O)OCC(=O)c1cccc(Cl)c1

- CC(=O)OCC(=[OH+])c1cccc(Cl)c1: O, 206.7

### CC(=O)OCC(=O)c1cccc(F)c1

- CC(=O)OCC(=[OH+])c1cccc(F)c1: O, 206.3

### CC(=O)OCC(=O)c1cccc(N)c1

- CC(=O)OCC(=[OH+])c1cccc(N)c1: O, 213.6
- CC(=O)OCC(=O)c1cccc([NH3+])c1: N, 207.8

### CC(=O)Oc1cccc(C(=O)CC(=O)O)c1

- CC(=O)Oc1cccc(C(=[OH+])CC(=O)O)c1: O, 213.6
- CC(=[OH+])Oc1cccc(C(=O)CC(=O)O)c1: O, 199.8
- CC(=O)[OH+]c1cccc(C(=O)CC(=O)O)c1: O, 179.9